Isomers (calculated, isolated molecules, 298.15 K, machine-learned potential, ±0.7 kcal/mol):

C16H22ClNO2S

isomer,ΔH relative to the lowest isomer listed (kcal/mol)
CCO[C@@]1(Cl)C[C@@H]2SC[C@@H](OCc3ccccc3)C[C@H]2N1,0.0
CC(C)(C)c1ccc(C(=O)[C@@H](Cl)[C@@]2(CN)COSC2)cc1,8.5
O=C[C@@H]1CCCNC[C@H]1OCc1cc(CCS)ccc1Cl,10.2

C9H15Br

isomer,ΔH relative to the lowest isomer listed (kcal/mol)
CC#CC[C@@H](Br)C(C)(C)C,38.6
C[C@@H]1[C@@H]2CCC[C@@H]2C[C@H]1Br,0.0
C=C(C)C[C@@H](Br)C1CCC1,34.1
C=CCCC[C@@H](Br)C1CC1,39.5
C#CCC[C@@H](Br)C(C)(C)C,40.7